Tautomeric equilibria (computed, isolated molecules, 298.15 K, ±1.4 kJ/mol):

tautomer A: tautomer B | ΔH (A to B) (kJ/mol) | ΔG (A to B) (kJ/mol)
- CCCCCC(=O)O: CCCCC=C(O)O | 109.1 | 108.6
- CCCNC(C)=O: CCCN=C(C)O | 54.5 | 56.8
- CCCNC(C)=O: C=C(O)NCCC | 102.4 | 106.3
- CCCOC(C)=O: C=C(O)OCCC | 107.1 | 110.2
- CCNC(C)=O: CCN=C(C)O | 55.4 | 57.1
- CCNC(C)=O: C=C(O)NCC | 101.5 | 105.7
- ethyl acetate, CCOC(C)=O: C=C(O)OCC | 107.0 | 110.4
- CN(C)CC[N+](=O)[O-]: CN(C)CC=[N+]([O-])O | 50.3 | 49.7